Vibrations (calculated, isolated molecules, harmonic)

N[C@@](O)(COc1ccccc1)C(F)F, C9H11F2NO2:

Harmonic vibrations (cm^-1): 32, 44, 74, 97, 136, 208, 242, 246, 287, 293, 330, 368, 410, 419, 444, 505, 514, 532, 550, 608, 622, 687, 702, 765, 831, 837, 854, 887, 901, 948, 980, 1000, 1015, 1044, 1068, 1094, 1108, 1127, 1152, 1159, 1172, 1192, 1196, 1262, 1277, 1327, 1350, 1359, 1372, 1386, 1439, 1467, 1493, 1509, 1536, 1641, 1653, 1672, 3031, 3113, 3123, 3187, 3194, 3204, 3213, 3221, 3522, 3606, 3781
Zero-point energy: 123.8 kcal/mol
Entropy at 298.15 K (vibrations below 60 cm^-1 counted as 60): 472.0 J/(mol K)
Rotational constants (GHz): 1.673, 0.313, 0.309

COCC(CCC#N)(OC)OC, C8H15NO3:

Harmonic vibrations (cm^-1): 50, 65, 72, 96, 106, 126, 144, 152, 182, 216, 224, 249, 290, 297, 354, 360, 380, 402, 452, 491, 626, 650, 772, 806, 930, 958, 984, 993, 1043, 1080, 1105, 1115, 1165, 1175, 1182, 1184, 1187, 1208, 1222, 1228, 1240, 1283, 1298, 1325, 1354, 1406, 1433, 1468, 1476, 1479, 1483, 1493, 1500, 1505, 1511, 1513, 1520, 1524, 1534, 2296, 2997, 3004, 3032, 3032, 3044, 3057, 3065, 3093, 3104, 3105, 3117, 3146, 3146, 3147, 3148
Zero-point energy: 144.7 kcal/mol
Entropy at 298.15 K (vibrations below 60 cm^-1 counted as 60): 501.8 J/(mol K)
Rotational constants (GHz): 0.983, 0.687, 0.491

COc1ccc(-c2cc(CC(=O)O)n[nH]2)cc1, C12H12N2O3:

Harmonic vibrations (cm^-1): 21, 40, 49, 73, 82, 104, 150, 196, 236, 245, 269, 297, 359, 397, 415, 422, 447, 499, 517, 541, 557, 620, 644, 665, 683, 700, 738, 776, 801, 814, 823, 828, 850, 886, 956, 961, 976, 984, 1021, 1030, 1076, 1092, 1131, 1176, 1183, 1198, 1201, 1214, 1240, 1282, 1286, 1298, 1314, 1337, 1352, 1424, 1449, 1455, 1466, 1480, 1501, 1508, 1511, 1517, 1550, 1618, 1629, 1669, 1829, 3025, 3048, 3096, 3137, 3164, 3177, 3189, 3210, 3224, 3266, 3512, 3675
Zero-point energy: 143.5 kcal/mol
Entropy at 298.15 K (vibrations below 60 cm^-1 counted as 60): 516.1 J/(mol K)
Rotational constants (GHz): 2.055, 0.155, 0.148

Clc1coc(Br)n1, C3HBrClNO:

Harmonic vibrations (cm^-1): 143, 177, 304, 327, 390, 543, 629, 696, 752, 953, 974, 1122, 1159, 1221, 1301, 1534, 1590, 3316
Zero-point energy: 24.5 kcal/mol
Entropy at 298.15 K (vibrations below 60 cm^-1 counted as 60): 341.6 J/(mol K)
Rotational constants (GHz): 6.016, 0.617, 0.559